Molecules relaxed and distorted, calculated positions (Å). Atoms in the order of the SMILES, hydrogens last

C#CC/C(C)=C\OC

Relaxed:
18
positions
C -0.481 -3.294 -0.888
C -0.329 -2.117 -1.101
C -0.133 -0.685 -1.341
C 0.634 -0.019 -0.228
C 2.000 -0.540 0.086
C 0.122 1.017 0.437
O -1.092 1.559 0.135
C -1.666 2.284 1.208
H -0.628 -4.329 -0.706
H 0.411 -0.564 -2.282
H -1.101 -0.203 -1.462
H 2.452 0.005 0.914
H 1.957 -1.597 0.350
H 2.660 -0.451 -0.779
H 0.670 1.509 1.235
H -2.572 2.744 0.826
H -1.916 1.620 2.037
H -0.986 3.061 1.561

2.353 eV higher:
18
positions
C -0.350 -3.266 -0.790
C -0.381 -2.121 -1.007
C -0.129 -0.673 -1.160
C 0.734 -0.056 -0.246
C 2.069 -0.492 0.037
C 0.191 0.855 0.516
O -1.107 1.516 0.021
C -1.635 2.192 1.206
H -0.568 -4.307 -0.693
H 0.456 -0.667 -2.299
H -1.183 -0.179 -1.370
H 2.434 0.000 0.866
H 1.902 -1.555 0.372
H 2.771 -0.404 -0.764
H 0.604 1.504 1.243
H -2.473 2.734 0.823
H -2.048 1.741 2.088
H -0.932 3.098 1.500

CS/C=C\[C@@H]1C[C@H]1c1ccc(N)cc1

Relaxed:
29
positions
C 2.975 3.734 -2.274
S 1.849 2.563 -1.496
C 2.812 1.107 -1.646
C 2.609 0.001 -0.918
C 1.598 -0.137 0.139
C 1.749 -1.217 1.183
C 0.678 -1.338 0.140
C -0.755 -1.167 0.509
C -1.549 -0.204 -0.113
C -2.893 -0.065 0.203
C -3.485 -0.894 1.157
N -4.824 -0.718 1.525
C -2.696 -1.855 1.789
C -1.352 -1.985 1.466
H 3.206 3.421 -3.291
H 2.461 4.691 -2.309
H 3.889 3.838 -1.697
H 3.573 1.127 -2.416
H 3.221 -0.867 -1.136
H 1.145 0.786 0.477
H 2.612 -1.862 1.105
H 1.439 -0.977 2.189
H 0.873 -2.057 -0.647
H -1.106 0.451 -0.854
H -3.489 0.697 -0.286
H -5.260 -1.550 1.884
H -5.390 -0.294 0.808
H -3.136 -2.497 2.542
H -0.754 -2.735 1.967

0.629 eV higher:
29
positions
C 2.975 3.734 -2.274
S 1.849 2.563 -1.496
C 2.904 1.109 -1.738
C 2.609 0.001 -0.918
C 1.598 -0.137 0.139
C 1.749 -1.217 1.183
C 0.678 -1.338 0.140
C -0.755 -1.167 0.509
C -1.549 -0.204 -0.113
C -2.893 -0.065 0.203
C -3.485 -0.894 1.157
N -4.824 -0.718 1.525
C -2.696 -1.855 1.789
C -1.352 -1.985 1.466
H 3.206 3.421 -3.291
H 2.461 4.691 -2.309
H 3.889 3.838 -1.697
H 3.573 1.127 -2.416
H 3.221 -0.867 -1.136
H 1.145 0.786 0.477
H 2.612 -1.862 1.105
H 1.439 -0.977 2.189
H 0.873 -2.057 -0.647
H -1.106 0.451 -0.854
H -3.489 0.697 -0.286
H -5.260 -1.550 1.884
H -5.390 -0.294 0.808
H -3.136 -2.497 2.542
H -0.754 -2.735 1.967

FC(F)(F)O[C@H]1C=C[C@H](C2CC2)C=C1

Relaxed:
25
positions
F -1.351 -3.071 3.086
C -1.211 -1.825 3.565
F -2.154 -1.623 4.467
F -0.023 -1.800 4.190
O -1.315 -0.893 2.619
C -0.328 -0.989 1.540
C -1.065 -1.222 0.264
C -0.952 -0.417 -0.792
C -0.077 0.795 -0.830
C 0.952 0.681 -1.937
C 1.496 1.931 -2.564
C 0.562 1.041 -3.341
C 0.585 1.062 0.485
C 0.480 0.265 1.547
H 0.311 -1.845 1.764
H -1.706 -2.093 0.234
H -1.499 -0.647 -1.699
H -0.704 1.662 -1.079
H 1.643 -0.144 -1.820
H 1.104 2.874 -2.211
H 2.535 1.950 -2.853
H 0.973 0.460 -4.152
H -0.446 1.395 -3.500
H 1.200 1.952 0.544
H 0.989 0.501 2.473

0.662 eV higher:
25
positions
F -1.357 -3.050 3.058
C -1.240 -1.825 3.584
F -2.143 -1.637 4.450
F -0.063 -1.758 4.176
O -1.314 -0.861 2.631
C -0.319 -1.001 1.529
C -1.047 -1.193 0.274
C -0.950 -0.422 -0.808
C -0.081 0.787 -0.844
C 0.973 0.656 -1.939
C 1.504 1.942 -2.596
C 0.556 1.042 -3.341
C 0.607 1.055 0.480
C 0.430 0.215 1.562
H 0.302 -1.850 1.791
H -1.699 -2.042 0.256
H -1.454 -0.654 -1.671
H -0.690 1.727 -1.045
H 1.656 -0.144 -1.827
H 1.099 2.843 -2.215
H 2.520 1.910 -2.806
H 0.963 0.474 -4.171
H -0.438 1.399 -3.458
H 1.180 1.956 0.557
H 1.041 0.536 2.503

C=C(CO/C=C/C(N)=O)SC

Relaxed:
22
positions
C -0.774 -0.038 -2.279
C 0.058 -0.663 -1.441
C -0.464 -1.439 -0.259
O 0.257 -1.220 0.945
C 0.090 -0.040 1.565
C -0.678 0.990 1.195
C -0.700 2.176 2.078
N -1.453 3.218 1.605
O -0.130 2.236 3.153
S 1.794 -0.547 -1.679
C 2.348 -2.199 -1.209
H -1.834 0.005 -2.070
H -0.412 0.443 -3.177
H -0.362 -2.507 -0.444
H -1.523 -1.213 -0.111
H 0.667 0.019 2.477
H -1.250 0.999 0.280
H -1.379 4.086 2.104
H -1.718 3.252 0.639
H 2.128 -2.401 -0.165
H 3.425 -2.198 -1.352
H 1.908 -2.956 -1.854

8.191 eV higher:
22
positions
C -0.805 -0.089 -2.285
C -0.002 -0.693 -1.343
C -0.485 -1.329 -0.415
O 0.279 -1.019 1.028
C 0.013 -0.059 1.382
C -0.789 0.999 1.290
C -0.619 2.212 1.907
N -1.473 3.253 1.559
O -0.178 2.284 3.182
S 1.698 -0.577 -1.722
C 2.358 -2.154 -1.249
H -1.772 -0.027 -2.094
H -0.452 0.499 -3.215
H -0.399 -2.516 -0.384
H -1.618 -1.306 -0.141
H 0.809 0.103 2.405
H -1.309 1.019 0.340
H -1.210 4.014 2.060
H -1.732 3.249 0.617
H 2.077 -2.433 -0.167
H 3.359 -2.293 -1.459
H 1.803 -2.929 -1.983